**Isomers (computed, isolated molecules, 298.15 K, from a machine-learned potential, ±0.013 eV)**

**C13H22BN3O2Si**

isomer: relative enthalpy (eV)
C[Si@@](C/N=C/C1CCCC1)(CB(O)O)c1cnccn1: 0.000
C[Si@@](C/N=C\C1CCCC1)(CB(O)O)c1cnccn1: 0.199

**C13H20N4O**

CCOc1ncc(C#C[C@@H]2CCC[C@@H](NN)C2)[nH]1: 0.000
CCOc1ncc(C#C[C@@H]2CCC[C@H](NN)C2)[nH]1: 0.028

**C14H26BFN4O3S**

OB(O)[C@@H]1N[C@@H]2[C@H](CSC[C@H]2NCN2C[C@H](F)[C@H]3CCCO[C@@H]32)N1: 0.153
OB(O)[C@@H]1N[C@@H]2[C@@H](NCN3C[C@@H](F)[C@H]4CCCO[C@H]43)CSC[C@H]2N1: 0.096
OB(O)[C@@H]1N[C@@H]2[C@@H](NCN3C[C@H](F)[C@@H]4CCCO[C@@H]43)CSC[C@H]2N1: 0.000
OB(O)[C@@H]1N[C@@H]2[C@@H](NCN3C[C@@H](F)[C@@H]4CCCO[C@H]43)CSC[C@H]2N1: 0.271